Conformers, calculated (isolated molecules, atoms numbered as in the SMILES, hydrogens last, ±0.004 eV)

C#CC/C(=C\c1cccs1)C1CC1:

| conformer | shape | ΔE (eV) |
| --- | --- | --- |
| 1 | C2-C3-C4-C5 -98°; C4-C5-C6-C7 35°; C3-C4-C11-C12 153° | 0.000 |
| 2 | C2-C3-C4-C5 134°; C4-C5-C6-C7 39°; C3-C4-C11-C12 -155° | 0.047 |
| 3 | C2-C3-C4-C5 121°; C4-C5-C6-C7 -106°; C3-C4-C11-C12 -156° | 0.086 |

C#CC/C(=C\c1ccncc1)C1CC1:

| conformer | shape | ΔE (eV) |
| --- | --- | --- |
| 1 | C2-C3-C4-C5 -103°; C4-C5-C6-C7 -143°; C3-C4-C12-C13 -158° | 0.000 |
| 2 | C2-C3-C4-C5 -104°; C4-C5-C6-C7 -140°; C3-C4-C12-C13 85° | 0.004 |
| 3 | C2-C3-C4-C5 -133°; C4-C5-C6-C7 135°; C3-C4-C12-C13 -168° | 0.080 |
| 4 | C2-C3-C4-C5 121°; C4-C5-C6-C7 -131°; C3-C4-C12-C13 -15° | 0.114 |
| 5 | C2-C3-C4-C5 50°; C4-C5-C6-C7 34°; C3-C4-C12-C13 -154° | 0.126 |

C#CC/C=C(/B(O)O)C1CC1:

| conformer | shape | ΔE (eV) |
| --- | --- | --- |
| 1 | C2-C3-C4-C5 -109°; C4-C5-B6-O7 -177°; C5-B6-O7-H16 3°; C5-B6-O8-H17 -179°; C4-C5-C9-C10 120° | 0.000 |
| 2 | C2-C3-C4-C5 -83°; C4-C5-B6-O7 -33°; C5-B6-O7-H16 -7°; C5-B6-O8-H17 180°; C4-C5-C9-C10 155° | 0.071 |
| 3 | C2-C3-C4-C5 -175°; C4-C5-B6-O7 -158°; C5-B6-O7-H16 -2°; C5-B6-O8-H17 5°; C4-C5-C9-C10 -142° | 0.151 |
| 4 | C2-C3-C4-C5 169°; C4-C5-B6-O7 -4°; C5-B6-O7-H16 179°; C5-B6-O8-H17 -180°; C4-C5-C9-C10 146° | 0.189 |
| 5 | C2-C3-C4-C5 -79°; C4-C5-B6-O7 -3°; C5-B6-O7-H16 180°; C5-B6-O8-H17 -180°; C4-C5-C9-C10 -143° | 0.200 |

C#CC/C=C(\C#CC)C1CC1:

| conformer | shape | ΔE (eV) |
| --- | --- | --- |
| 1 | C2-C3-C4-C5 125°; C4-C5-C9-C10 97° | 0.000 |
| 2 | C2-C3-C4-C5 -130°; C4-C5-C9-C10 -27° | 0.000 |
| 3 | C2-C3-C4-C5 127°; C4-C5-C9-C10 -96° | 0.007 |
| 4 | C2-C3-C4-C5 -127°; C4-C5-C9-C10 97° | 0.007 |
| 5 | C2-C3-C4-C5 123°; C4-C5-C9-C10 -98° | 0.007 |